## Geometry, computed (gas phase, Å, at the energy minimum)

17
C4H8N2O3
N 0.569 -2.406 0.652
O -1.334 3.035 -0.089
O -0.222 2.018 1.471
H 1.078 -0.518 1.279
H 1.421 1.420 -0.491
H 0.835 0.911 -2.093
C -0.863 -0.437 0.325
C -0.673 0.841 -0.483
O 1.162 -0.613 -0.785
H 1.513 -2.740 0.782
C 0.773 0.719 -1.026
N -0.762 2.062 0.377
H -1.338 -0.262 1.285
H -1.410 0.992 -1.262
C 0.546 -1.002 0.457
H -1.468 -1.138 -0.249
H 0.173 -2.883 -0.147

Structure: N[C@@H]1C[C@@H]([N+](=O)[O-])CO1

15
C4H9NO
H -0.194 -0.144 -1.874
C -0.658 0.705 1.256
N 1.634 -0.324 -0.910
H -0.177 1.199 2.096
H 0.753 1.776 -0.044
O -0.355 -0.684 1.340
H 1.994 -0.400 0.035
C 0.186 -0.144 -0.854
H -1.606 -1.210 -0.225
C -0.145 1.169 -0.118
H -0.901 1.745 -0.647
H 1.857 -1.198 -1.372
H -1.740 0.845 1.337
C -0.537 -1.168 0.020
H -0.111 -2.167 -0.039

Structure: N[C@@H]1CCOC1

28
C11H15NO
H -1.536 0.980 0.284
C -2.001 0.292 -0.430
C 2.165 0.024 0.993
C -0.809 -1.632 0.128
H 1.783 -1.577 -1.060
H -2.882 -1.951 -1.515
H 1.412 -0.310 -2.221
H -0.797 -2.719 0.168
H -2.582 -0.996 1.229
C -0.292 -1.088 -1.207
H 0.713 1.981 -1.344
C 1.181 -0.680 -1.221
H -0.215 -1.236 0.951
C 1.495 2.674 0.533
H -2.910 0.740 -0.828
C 1.532 0.366 -0.201
H 1.236 3.707 0.345
C 2.121 2.319 1.724
C 2.459 0.990 1.951
N -3.145 -1.940 -0.536
H -0.441 -1.823 -2.003
H -4.082 -1.561 -0.501
H 2.437 -1.009 1.174
H 2.350 3.072 2.464
O -1.121 0.042 -1.523
H 2.953 0.705 2.869
C -2.227 -1.076 0.202
C 1.205 1.706 -0.422

Structure: N[C@@H]1CO[C@@H](Cc2ccccc2)C1

28
C11H15NO
C -0.948 -0.870 0.675
C 1.586 -0.817 0.697
H -4.102 0.751 -0.913
H 0.358 -2.519 1.049
C -1.671 0.106 1.360
O 1.662 -1.107 -0.698
C -1.395 -1.267 -0.588
H -0.041 0.850 -1.273
C -3.226 0.298 -0.470
H 2.222 -0.073 -2.368
H 2.441 -1.287 1.195
H 3.471 -0.170 -1.093
H 0.318 -1.323 2.338
C 0.312 -1.449 1.253
H 0.200 2.381 -0.807
H 2.568 2.030 -0.700
C 2.401 -0.050 -1.296
H -1.348 0.412 2.347
H -3.348 1.446 1.340
C 1.859 1.206 -0.634
H -2.852 -1.003 -2.137
C 1.695 0.717 0.820
N 0.629 1.612 -1.305
C -2.523 -0.687 -1.156
H 2.562 0.986 1.422
C -2.801 0.690 0.794
H -0.841 -2.022 -1.128
H 0.812 1.160 1.277

Structure: N[C@@H]1CO[C@H](Cc2ccccc2)C1